Computed conformers (isolated molecules, atoms numbered as in the SMILES, hydrogens last, from a machine-learned potential, ±0.1 kcal/mol)

**CC(=O)N[C@@H](O)Cc1ncc(C(C)=O)nc1S(C)(=O)=O**

{"conformer": "1", "shape": "C1-C2-N4-C5 -174°; C2-N4-C5-O6 68°; N4-C5-O6-H26 -66°; N4-C5-C7-C8 69°; C5-C7-C8-N9 86°; hydrogen bond N4-H···O20 2.14 Å", "relative_energy_kcal_per_mol": 0.00}
{"conformer": "2", "shape": "C1-C2-N4-C5 -176°; C2-N4-C5-O6 58°; N4-C5-O6-H26 -63°; N4-C5-C7-C8 56°; C5-C7-C8-N9 -81°; hydrogen bond N4-H···N9 2.29 Å; hydrogen bond O6-H···O3 2.13 Å", "relative_energy_kcal_per_mol": 0.46}
{"conformer": "3", "shape": "C1-C2-N4-C5 173°; C2-N4-C5-O6 148°; N4-C5-O6-H26 -61°; N4-C5-C7-C8 64°; C5-C7-C8-N9 74°", "relative_energy_kcal_per_mol": 0.66}
{"conformer": "4", "shape": "C1-C2-N4-C5 -176°; C2-N4-C5-O6 62°; N4-C5-O6-H26 -63°; N4-C5-C7-C8 65°; C5-C7-C8-N9 69°; hydrogen bond N4-H···O20 1.98 Å; hydrogen bond O6-H···O3 2.21 Å", "relative_energy_kcal_per_mol": 0.91}
{"conformer": "5", "shape": "C1-C2-N4-C5 178°; C2-N4-C5-O6 -51°; N4-C5-O6-H26 59°; N4-C5-C7-C8 -180°; C5-C7-C8-N9 91°; hydrogen bond O6-H···O3 2.08 Å", "relative_energy_kcal_per_mol": 1.75}

**CC(=O)N[C@@H](O)Nc1ccc2n[nH]nc2c1**

{"conformer": "1", "shape": "C1-C2-N4-C5 -179°; C2-N4-C5-O6 59°; N4-C5-O6-H22 -61°; N4-C5-N7-C8 89°; C5-N7-C8-C9 158°; hydrogen bond O6-H···O3 2.12 Å", "relative_energy_kcal_per_mol": 0.00}
{"conformer": "2", "shape": "C1-C2-N4-C5 -179°; C2-N4-C5-O6 60°; N4-C5-O6-H22 -61°; N4-C5-N7-C8 89°; C5-N7-C8-C9 159°; hydrogen bond O6-H···O3 2.13 Å", "relative_energy_kcal_per_mol": 0.03}
{"conformer": "3", "shape": "C1-C2-N4-C5 177°; C2-N4-C5-O6 57°; N4-C5-O6-H22 -57°; N4-C5-N7-C8 -70°; C5-N7-C8-C9 -174°; hydrogen bond O6-H···O3 2.01 Å", "relative_energy_kcal_per_mol": 1.64}

**CC(=O)N[C@@H](O)c1cccc(O)c1O**

{"conformer": "1", "shape": "C1-C2-N4-C5 180°; C2-N4-C5-O6 56°; N4-C5-O6-H20 -57°; N4-C5-C7-C8 94°; C10-C11-O12-H24 177°; hydrogen bond O6-H···O3 2.00 Å; hydrogen bond O14-H···O6 1.80 Å", "relative_energy_kcal_per_mol": 0.00}
{"conformer": "2", "shape": "C1-C2-N4-C5 -178°; C2-N4-C5-O6 156°; N4-C5-O6-H20 161°; N4-C5-C7-C8 -87°; C10-C11-O12-H24 178°; hydrogen bond O14-H···O3 1.69 Å", "relative_energy_kcal_per_mol": 1.49}
{"conformer": "3", "shape": "C1-C2-N4-C5 174°; C2-N4-C5-O6 -65°; N4-C5-O6-H20 97°; N4-C5-C7-C8 92°; C10-C11-O12-H24 -179°; hydrogen bond O14-H···O3 1.62 Å", "relative_energy_kcal_per_mol": 2.11}
{"conformer": "4", "shape": "C1-C2-N4-C5 176°; C2-N4-C5-O6 -48°; N4-C5-O6-H20 56°; N4-C5-C7-C8 15°; C10-C11-O12-H24 -178°; hydrogen bond O6-H···O3 1.94 Å; hydrogen bond O14-H···O6 1.83 Å", "relative_energy_kcal_per_mol": 3.20}
{"conformer": "5", "shape": "C1-C2-N4-C5 -170°; C2-N4-C5-O6 60°; N4-C5-O6-H20 -69°; N4-C5-C7-C8 -124°; C10-C11-O12-H24 179°; hydrogen bond O6-H···O3 2.27 Å", "relative_energy_kcal_per_mol": 4.17}

**CC(=O)N[C@@H](O)c1nncc2[nH]ccc12**

{"conformer": "1", "shape": "C1-C2-N4-C5 178°; C2-N4-C5-O6 58°; N4-C5-O6-H21 -58°; N4-C5-C7-N8 9°; hydrogen bond O6-H···O3 2.05 Å", "relative_energy_kcal_per_mol": 0.00}
{"conformer": "2", "shape": "C1-C2-N4-C5 -172°; C2-N4-C5-O6 128°; N4-C5-O6-H21 116°; N4-C5-C7-N8 -113°; hydrogen bond O6-H···N8 1.93 Å", "relative_energy_kcal_per_mol": 1.09}

**CC(=O)N[C@@H](O)c1nonc1C(F)(F)F**

{"conformer": "1", "shape": "C1-C2-N4-C5 -178°; C2-N4-C5-O6 62°; N4-C5-O6-H21 -66°; N4-C5-C7-N8 2°; N10-C11-C12-F13 142°; hydrogen bond O6-H···O3 2.17 Å", "relative_energy_kcal_per_mol": 0.00}
{"conformer": "2", "shape": "C1-C2-N4-C5 -179°; C2-N4-C5-O6 62°; N4-C5-O6-H21 -66°; N4-C5-C7-N8 1°; N10-C11-C12-F13 23°; hydrogen bond O6-H···O3 2.19 Å", "relative_energy_kcal_per_mol": 0.01}
{"conformer": "3", "shape": "C1-C2-N4-C5 -174°; C2-N4-C5-O6 63°; N4-C5-O6-H21 -66°; N4-C5-C7-N8 106°; N10-C11-C12-F13 -137°; hydrogen bond O6-H···O3 2.23 Å", "relative_energy_kcal_per_mol": 1.64}
{"conformer": "4", "shape": "C1-C2-N4-C5 175°; C2-N4-C5-O6 -59°; N4-C5-O6-H21 67°; N4-C5-C7-N8 -137°; N10-C11-C12-F13 102°; hydrogen bond O6-H···O3 2.24 Å", "relative_energy_kcal_per_mol": 1.98}